**Computed proton affinities (isolated molecules, 298.15 K, ±2 kJ/mol)**

**O=C(CO)Nc1cccc(O)c1**

ion formed,atom,proton affinity (kJ/mol)
OCC(=[OH+])Nc1cccc(O)c1,O,897
O=C(CO)Nc1cccc([OH2+])c1,O,766

**CCCOC1Cc2c(C=NO)c(CN)cc(OC)c21**

ion formed,atom,proton affinity (kJ/mol)
CCCOC1Cc2c(C=NO)c(C[NH3+])cc(OC)c21,N,980
CCCOC1Cc2c(C=[NH+]O)c(CN)cc(OC)c21,N,962
CCC[OH+]C1Cc2c(C=NO)c(CN)cc(OC)c21,O,864
CCCOC1Cc2c(C=NO)c(CN)cc([OH+]C)c21,O,810

**CC(=O)c1cc(Cl)no1**

ion formed,atom,proton affinity (kJ/mol)
CC(=O)c1cc(Cl)[nH+]o1,N,818

**CC(=O)Nc1cc(C#N)c(C=O)o1**

ion formed,atom,proton affinity (kJ/mol)
CC(=O)Nc1cc(C#N)c(C=[OH+])o1,O,857
CC(=[OH+])Nc1cc(C#N)c(C=O)o1,O,827
CC(=O)Nc1cc(C#[NH+])c(C=O)o1,N,815